Conformers (calculated, isolated molecules, atoms numbered as in the SMILES, hydrogens last, ±0.1 kcal/mol)

O=C(OCc1ccncc1)OCc1ccco1

conformer: shape | relative energy (kcal/mol)
1: O1-C2-O3-C4 5°; C2-O3-C4-C5 75°; O3-C4-C5-C6 52°; O1-C2-O11-C12 -5°; C2-O11-C12-C13 -80° | 0.00
2: O1-C2-O3-C4 -2°; C2-O3-C4-C5 -85°; O3-C4-C5-C6 -84°; O1-C2-O11-C12 -5°; C2-O11-C12-C13 -80° | 0.19
3: O1-C2-O3-C4 5°; C2-O3-C4-C5 78°; O3-C4-C5-C6 58°; O1-C2-O11-C12 4°; C2-O11-C12-C13 81° | 0.21
4: O1-C2-O3-C4 0°; C2-O3-C4-C5 -178°; O3-C4-C5-C6 -170°; O1-C2-O11-C12 -4°; C2-O11-C12-C13 -80° | 0.38
5: O1-C2-O3-C4 0°; C2-O3-C4-C5 173°; O3-C4-C5-C6 -12°; O1-C2-O11-C12 -4°; C2-O11-C12-C13 -81° | 0.38

O=C(OCc1ccncc1)OCc1cccs1

1: O1-C2-O3-C4 -5°; C2-O3-C4-C5 -86°; O3-C4-C5-C6 90°; O1-C2-O11-C12 5°; C2-O11-C12-C13 79° | 0.00
2: O1-C2-O3-C4 4°; C2-O3-C4-C5 83°; O3-C4-C5-C6 -99°; O1-C2-O11-C12 4°; C2-O11-C12-C13 82° | 0.06
3: O1-C2-O3-C4 -3°; C2-O3-C4-C5 -80°; O3-C4-C5-C6 111°; O1-C2-O11-C12 -5°; C2-O11-C12-C13 -81° | 0.07
4: O1-C2-O3-C4 0°; C2-O3-C4-C5 -180°; O3-C4-C5-C6 176°; O1-C2-O11-C12 -4°; C2-O11-C12-C13 -80° | 0.25
5: O1-C2-O3-C4 -1°; C2-O3-C4-C5 178°; O3-C4-C5-C6 -16°; O1-C2-O11-C12 5°; C2-O11-C12-C13 80° | 0.30

O=C(OCc1ccncc1)OCc1ccncc1

1: O1-C2-O3-C4 8°; C2-O3-C4-C5 85°; O3-C4-C5-C6 87°; O1-C2-O11-C12 -5°; C2-O11-C12-C13 -72° | 0.00
2: O1-C2-O3-C4 5°; C2-O3-C4-C5 81°; O3-C4-C5-C6 78°; O1-C2-O11-C12 -4°; C2-O11-C12-C13 -82° | 0.22
3: O1-C2-O3-C4 3°; C2-O3-C4-C5 80°; O3-C4-C5-C6 71°; O1-C2-O11-C12 3°; C2-O11-C12-C13 83° | 0.23
4: O1-C2-O3-C4 4°; C2-O3-C4-C5 81°; O3-C4-C5-C6 77°; O1-C2-O11-C12 -1°; C2-O11-C12-C13 179° | 0.67
5: O1-C2-O3-C4 3°; C2-O3-C4-C5 83°; O3-C4-C5-C6 78°; O1-C2-O11-C12 1°; C2-O11-C12-C13 -176° | 0.80